Calculated conformers (isolated molecules, atoms numbered as in the SMILES, hydrogens last, machine-learned potential, ±0.004 eV)

FC(F)(F)O/C=C\Cc1cccs1:

conformer: shape | relative energy (eV)
1: F1-C2-O5-C6 -60°; C2-O5-C6-C7 177°; C6-C7-C8-C9 -114°; C7-C8-C9-C10 -120° | 0.000
2: F1-C2-O5-C6 -60°; C2-O5-C6-C7 -173°; C6-C7-C8-C9 124°; C7-C8-C9-C10 -96° | 0.016
3: F1-C2-O5-C6 -60°; C2-O5-C6-C7 -166°; C6-C7-C8-C9 121°; C7-C8-C9-C10 -91° | 0.017
4: F1-C2-O5-C6 179°; C2-O5-C6-C7 -179°; C6-C7-C8-C9 117°; C7-C8-C9-C10 -85° | 0.018
5: F1-C2-O5-C6 60°; C2-O5-C6-C7 166°; C6-C7-C8-C9 -106°; C7-C8-C9-C10 107° | 0.023

COC(=O)[C@H](O)C(N)=O:

1: C1-O2-C3-O4 1°; O2-C3-C5-O6 8°; C3-C5-O6-H14 -125°; C3-C5-C7-N8 -52°; C5-C7-N8-H15 175°; hydrogen bond O6-H···O9 1.94 Å; hydrogen bond N8-H···O4 2.13 Å | 0.000
2: C1-O2-C3-O4 3°; O2-C3-C5-O6 -168°; C3-C5-O6-H14 -6°; C3-C5-C7-N8 110°; C5-C7-N8-H15 174°; hydrogen bond O6-H···O4 2.00 Å | 0.024

CC[C@](C)(C[N+](=O)[O-])[C@@]1(N)C[C@@](C)(N)Cc2nonc21:

1: C1-C2-C3-C4 53°; C2-C3-C5-N6 -63°; C3-C5-N6-O7 77°; C2-C3-C9-N10 -75°; C3-C9-N10-H31 57° | 0.000
2: C1-C2-C3-C4 57°; C2-C3-C5-N6 -62°; C3-C5-N6-O7 73°; C2-C3-C9-N10 50°; C3-C9-N10-H31 -77° | 0.027
3: C1-C2-C3-C4 35°; C2-C3-C5-N6 49°; C3-C5-N6-O7 -97°; C2-C3-C9-N10 49°; C3-C9-N10-H31 -71° | 0.049
4: C1-C2-C3-C4 33°; C2-C3-C5-N6 50°; C3-C5-N6-O7 84°; C2-C3-C9-N10 167°; C3-C9-N10-H31 158° | 0.052
5: C1-C2-C3-C4 37°; C2-C3-C5-N6 43°; C3-C5-N6-O7 -94°; C2-C3-C9-N10 -76°; C3-C9-N10-H31 55° | 0.087

c1ccc2c(Nc3csnn3)ncnc2c1:

1: C4-C5-N6-C7 180°; C5-N6-C7-C8 1° | 0.000
2: C4-C5-N6-C7 53°; C5-N6-C7-C8 -1° | 0.249
3: C4-C5-N6-C7 -47°; C5-N6-C7-C8 154° | 0.298

CO[C@H]1N[C@@H]1CC(C)=O:

1: C1-O2-C3-N4 -157°; N4-C5-C6-C7 -156°; C5-C6-C7-C8 -179° | 0.000
2: C1-O2-C3-N4 -158°; N4-C5-C6-C7 80°; C5-C6-C7-C8 -87° | 0.022
3: C1-O2-C3-N4 75°; N4-C5-C6-C7 66°; C5-C6-C7-C8 57° | 0.026
4: C1-O2-C3-N4 75°; N4-C5-C6-C7 -42°; C5-C6-C7-C8 -168°; hydrogen bond N4-H···O9 2.24 Å | 0.029
5: C1-O2-C3-N4 -161°; N4-C5-C6-C7 -38°; C5-C6-C7-C8 99° | 0.036

CC#C/C=C/CS(C)(=O)=O:

1: C4-C5-C6-S7 -118°; C5-C6-S7-C8 62° | 0.000
2: C4-C5-C6-S7 84°; C5-C6-S7-C8 55° | 0.054
3: C4-C5-C6-S7 -109°; C5-C6-S7-C8 -175° | 0.073
4: C4-C5-C6-S7 0°; C5-C6-S7-C8 180° | 0.181